## Computed proton affinities (isolated molecules, 298.15 K, machine-learned potential, ±1.8 kJ/mol)

### CS(=O)COC=O

ion formed	atom	proton affinity (kJ/mol)
CS(=[OH+])COC=O	O	886.6

### NC(=O)COC=O

ion formed	atom	proton affinity (kJ/mol)
NC(=[OH+])COC=O	O	862.1

### NCOC=O

ion formed	atom	proton affinity (kJ/mol)
[NH3+]COC=O	N	865.5